# Conformers, computed (gas phase, atoms numbered as in the SMILES, hydrogens last, ±0.1 kcal/mol)

## CC(C)(C)c1coc(S(C)(=O)=O)n1

conformer,shape,energy above the lowest (kcal/mol)
1,C1-C2-C5-C6 0°; O7-C8-S9-C10 179°,0.00
2,C1-C2-C5-C6 179°; O7-C8-S9-C10 -179°,2.32
3,C1-C2-C5-C6 0°; O7-C8-S9-C10 0°,2.52

## C(=C\C1CCCCC1)/c1ccno1

conformer,shape,energy above the lowest (kcal/mol)
1,C1-C2-C3-C4 119°; C2-C1-C9-C10 180°; C2 on C3 equatorial,0.00
2,C1-C2-C3-C4 120°; C2-C1-C9-C10 180°; C2 on C3 equatorial,0.33
3,C1-C2-C3-C4 -3°; C2-C1-C9-C10 -2°; C2 on C3 equatorial,1.11
4,C1-C2-C3-C4 118°; C2-C1-C9-C10 180°; C2 on C3 axial,1.58
5,C1-C2-C3-C4 119°; C2-C1-C9-C10 0°; C2 on C3 axial,2.47

## COC(=O)[C@@H]1CCCC[C@@H](C(=O)N[C@@H]2CCCOC2)CC1

conformer,shape,energy above the lowest (kcal/mol)
1,C1-O2-C3-O4 -1°; O2-C3-C5-C6 -80°; C9-C10-C11-O12 62°; C10-C11-N13-C14 -178°; C11-N13-C14-C15 -159°; N13 on C14 equatorial,0.00
2,C1-O2-C3-O4 0°; O2-C3-C5-C6 148°; C9-C10-C11-O12 85°; C10-C11-N13-C14 170°; C11-N13-C14-C15 -76°; N13 on C14 axial,1.72
3,C1-O2-C3-O4 2°; O2-C3-C5-C6 -149°; C9-C10-C11-O12 86°; C10-C11-N13-C14 176°; C11-N13-C14-C15 62°; N13 on C14 equatorial,2.13
4,C1-O2-C3-O4 1°; O2-C3-C5-C6 -171°; C9-C10-C11-O12 29°; C10-C11-N13-C14 -166°; C11-N13-C14-C15 -163°; N13 on C14 axial,2.68
5,C1-O2-C3-O4 -2°; O2-C3-C5-C6 -80°; C9-C10-C11-O12 86°; C10-C11-N13-C14 170°; C11-N13-C14-C15 -80°; N13 on C14 equatorial,3.05

## COC(=O)[C@@H]1CCCC[C@@H](C(=O)N[C@H]2CCCOC2)CC1

conformer,shape,energy above the lowest (kcal/mol)
1,C1-O2-C3-O4 0°; O2-C3-C5-C6 -169°; C9-C10-C11-O12 27°; C10-C11-N13-C14 -177°; C11-N13-C14-C15 150°; N13 on C14 equatorial,0.00
2,C1-O2-C3-O4 -2°; O2-C3-C5-C6 -74°; C9-C10-C11-O12 84°; C10-C11-N13-C14 172°; C11-N13-C14-C15 158°; N13 on C14 equatorial,0.39
3,C1-O2-C3-O4 -1°; O2-C3-C5-C6 -57°; C9-C10-C11-O12 -49°; C10-C11-N13-C14 -178°; C11-N13-C14-C15 83°; N13 on C14 equatorial,0.83
4,C1-O2-C3-O4 0°; O2-C3-C5-C6 65°; C9-C10-C11-O12 -99°; C10-C11-N13-C14 -172°; C11-N13-C14-C15 80°; N13 on C14 equatorial,2.32
5,C1-O2-C3-O4 0°; O2-C3-C5-C6 59°; C9-C10-C11-O12 23°; C10-C11-N13-C14 9°; C11-N13-C14-C15 95°; N13 on C14 equatorial,3.63

## COC(=O)[C@@H]1CCCC[C@H](C(=O)N[C@@H]2CCCOC2)CC1

conformer,shape,energy above the lowest (kcal/mol)
1,C1-O2-C3-O4 -1°; O2-C3-C5-C6 -60°; C9-C10-C11-O12 -60°; C10-C11-N13-C14 -180°; C11-N13-C14-C15 -158°; N13 on C14 equatorial,0.00
2,C1-O2-C3-O4 1°; O2-C3-C5-C6 -149°; C9-C10-C11-O12 89°; C10-C11-N13-C14 177°; C11-N13-C14-C15 -155°; N13 on C14 equatorial,0.33
3,C1-O2-C3-O4 0°; O2-C3-C5-C6 65°; C9-C10-C11-O12 -88°; C10-C11-N13-C14 -166°; C11-N13-C14-C15 -163°; N13 on C14 axial,0.54
4,C1-O2-C3-O4 2°; O2-C3-C5-C6 -155°; C9-C10-C11-O12 -50°; C10-C11-N13-C14 172°; C11-N13-C14-C15 -80°; N13 on C14 equatorial,0.81
5,C1-O2-C3-O4 -1°; O2-C3-C5-C6 -79°; C9-C10-C11-O12 155°; C10-C11-N13-C14 -176°; C11-N13-C14-C15 61°; N13 on C14 equatorial,2.35

## CCCC(=O)SCCl

conformer,shape,energy above the lowest (kcal/mol)
1,C1-C2-C3-C4 59°; C2-C3-C4-O5 -100°; C3-C4-S6-C7 -173°; C4-S6-C7-Cl8 87°,0.00
2,C1-C2-C3-C4 -67°; C2-C3-C4-O5 -34°; C3-C4-S6-C7 176°; C4-S6-C7-Cl8 180°,1.36
3,C1-C2-C3-C4 67°; C2-C3-C4-O5 34°; C3-C4-S6-C7 -175°; C4-S6-C7-Cl8 170°,1.40
4,C1-C2-C3-C4 -178°; C2-C3-C4-O5 77°; C3-C4-S6-C7 175°; C4-S6-C7-Cl8 -179°,1.64
5,C1-C2-C3-C4 179°; C2-C3-C4-O5 0°; C3-C4-S6-C7 179°; C4-S6-C7-Cl8 180°,1.75